**Conformers, computed (isolated molecules, atoms numbered as in the SMILES, hydrogens last, ±0.004 eV)**

**C=Cc1cc(CO[C@@H]2CC[C@H]3NCS[C@H]3C2)ccn1**

{"conformer": "1", "shape": "C1-C2-C3-C4 -179°; C4-C5-C6-O7 37°; C5-C6-O7-C8 71°; C6-O7-C8-C9 -155°; O7 on C8 equatorial; N12 on C11 equatorial; S14 on C15 axial", "relative_energy_ev": 0.000}
{"conformer": "2", "shape": "C1-C2-C3-C4 3°; C4-C5-C6-O7 29°; C5-C6-O7-C8 73°; C6-O7-C8-C9 -156°; O7 on C8 equatorial; N12 on C11 equatorial; S14 on C15 axial", "relative_energy_ev": 0.023}
{"conformer": "3", "shape": "C1-C2-C3-C4 1°; C4-C5-C6-O7 34°; C5-C6-O7-C8 72°; C6-O7-C8-C9 -152°; O7 on C8 equatorial; N12 on C11 equatorial; S14 on C15 axial", "relative_energy_ev": 0.024}
{"conformer": "4", "shape": "C1-C2-C3-C4 180°; C4-C5-C6-O7 138°; C5-C6-O7-C8 -88°; C6-O7-C8-C9 -162°; O7 on C8 equatorial; N12 on C11 equatorial; S14 on C15 axial", "relative_energy_ev": 0.034}
{"conformer": "5", "shape": "C1-C2-C3-C4 -6°; C4-C5-C6-O7 2°; C5-C6-O7-C8 -178°; C6-O7-C8-C9 -160°; O7 on C8 equatorial; N12 on C11 equatorial; S14 on C15 axial", "relative_energy_ev": 0.042}

**Cc1cnc(C=O)c(NO)c1COc1ccnc([Si](C)(C)C)c1**

{"conformer": "1", "shape": "N4-C5-C6-O7 178°; C5-C8-N9-O10 -124°; C8-N9-O10-H30 -140°; C8-C11-C12-O13 138°; C11-C12-O13-C14 -69°; hydrogen bond N9-H···O7 1.92 Å", "relative_energy_ev": 0.000}
{"conformer": "2", "shape": "N4-C5-C6-O7 -178°; C5-C8-N9-O10 128°; C8-N9-O10-H30 136°; C8-C11-C12-O13 103°; C11-C12-O13-C14 -177°; hydrogen bond N9-H···O7 1.92 Å", "relative_energy_ev": 0.075}
{"conformer": "3", "shape": "N4-C5-C6-O7 -178°; C5-C8-N9-O10 128°; C8-N9-O10-H30 136°; C8-C11-C12-O13 101°; C11-C12-O13-C14 -171°; hydrogen bond N9-H···O7 1.92 Å", "relative_energy_ev": 0.076}
{"conformer": "4", "shape": "N4-C5-C6-O7 -178°; C5-C8-N9-O10 123°; C8-N9-O10-H30 141°; C8-C11-C12-O13 -133°; C11-C12-O13-C14 -174°; hydrogen bond N9-H···O7 1.92 Å", "relative_energy_ev": 0.076}
{"conformer": "5", "shape": "N4-C5-C6-O7 179°; C5-C8-N9-O10 -126°; C8-N9-O10-H30 65°; C8-C11-C12-O13 135°; C11-C12-O13-C14 -68°; hydrogen bond N9-H···O7 1.94 Å", "relative_energy_ev": 0.093}

**Br[C@@]12CCCCC[C@@H]1CCCC2**

{"conformer": "1", "shape": "Br1 on C2 equatorial; C3 on C2 axial; C7 on C8 equatorial", "relative_energy_ev": 0.000}
{"conformer": "2", "shape": "differs in other angles", "relative_energy_ev": 0.106}
{"conformer": "3", "shape": "differs in other angles", "relative_energy_ev": 0.172}

**Br[C@@]12CCCCC[C@H]1CCCC2**

{"conformer": "1", "shape": "Br1 on C2 axial; C3 on C2 equatorial; C7 on C8 equatorial", "relative_energy_ev": 0.000}
{"conformer": "2", "shape": "Br1 on C2 axial; C3 on C2 equatorial; C7 on C8 equatorial", "relative_energy_ev": 0.087}
{"conformer": "3", "shape": "differs in other angles", "relative_energy_ev": 0.229}
{"conformer": "4", "shape": "differs in other angles", "relative_energy_ev": 0.311}